Reaction enthalpies from bond strengths (computed, gas phase, 298.15 K, bond dissociation enthalpies in kcal/mol, ±0.6 kcal/mol)

C=CCNc1cccc(C=C)c1 + hydrogen sulfide, S → C=CCS + C=Cc1cccc(N)c1: ΔH -1.8 kcal/mol
  broken: C-N in C=CCNc1cccc(C=C)c1 58.6, S-H in hydrogen sulfide, S 90.9
  formed: C-S in C=CCS 60.4, N-H in C=Cc1cccc(N)c1 90.9